Computed enthalpies of homolysis (isolated molecules, 298.15 K, from a machine-learned potential, ±0.02 eV)

CCNC(=O)CO:

bond: radicals formed | enthalpy of homolysis (eV)
- N-H: CC[N]C(=O)CO + hydrogen atom, [H] | 4.666
- O-H: CCNC(=O)C[O] + hydrogen atom, [H] | 4.571
- C-H: [CH2]CNC(=O)CO + hydrogen atom, [H] | 4.435
- C-N: CC[NH] + O=[C]CO | 4.295
- C-N: ethyl radical, [CH2]C + [NH]C(=O)CO | 4.196
- C-H: C[CH]NC(=O)CO + hydrogen atom, [H] | 4.052
- C-O: [CH2]C(=O)NCC + hydroxyl radical, [OH] | 3.995
- C-C: CCN[C]=O + [CH2]O | 3.729
- C-H: CCNC(=O)[CH]O + hydrogen atom, [H] | 3.686
- C-C: methyl radical, [CH3] + [CH2]NC(=O)CO | 3.648

CCNC(=O)CSC:

- N-H: CC[N]C(=O)CSC + hydrogen atom, [H] | 4.724
- C-H: [CH2]CNC(=O)CSC + hydrogen atom, [H] | 4.439
- C-N: CC[NH] + CSC[C]=O | 4.273
- C-N: ethyl radical, [CH2]C + CSCC([NH])=O | 4.222
- C-H: [CH2]SCC(=O)NCC + hydrogen atom, [H] | 4.110
- C-H: C[CH]NC(=O)CSC + hydrogen atom, [H] | 4.026
- C-H: CCNC(=O)[CH]SC + hydrogen atom, [H] | 3.885
- C-C: methyl radical, [CH3] + [CH2]NC(=O)CSC | 3.623
- C-C: CCN[C]=O + [CH2]SC | 3.536
- C-S: CCNC(=O)C[S] + methyl radical, [CH3] | 3.231
- C-S: [CH2]C(=O)NCC + C[S] | 3.086

CCNC(=O)C[N+](=O)[O-]:

- N-H: CC[N]C(=O)C[N+](=O)[O-] + hydrogen atom, [H] | 4.761
- C-H: [CH2]CNC(=O)C[N+](=O)[O-] + hydrogen atom, [H] | 4.451
- C-N: CC[NH] + O=[C]C[N+](=O)[O-] | 4.358
- C-N: ethyl radical, [CH2]C + [NH]C(=O)C[N+](=O)[O-] | 4.306
- C-H: CCNC(=O)[CH][N+](=O)[O-] + hydrogen atom, [H] | 4.159
- C-H: C[CH]NC(=O)C[N+](=O)[O-] + hydrogen atom, [H] | 4.044
- C-C: CCN[C]=O + [CH2][N+](=O)[O-] | 3.726
- C-C: methyl radical, [CH3] + [CH2]NC(=O)C[N+](=O)[O-] | 3.654
- C-N: [CH2]C(=O)NCC + O=[N+][O-] | 2.417

CN(C)CC(=O)NCF:

- N-H: CN(C)CC(=O)[N]CF + hydrogen atom, [H] | 4.908
- C-F: [CH2]NC(=O)CN(C)C + fluorine atom, [F] | 4.734
- C-N: CN(C)CC([NH])=O + [CH2]F | 4.558
- C-H: CN(C)CC(=O)N[CH]F + hydrogen atom, [H] | 4.281
- C-N: CN(C)C[C]=O + [NH]CF | 4.224
- C-H: [CH2]N(C)CC(=O)NCF + hydrogen atom, [H] | 4.091
- C-H: CN(C)[CH]C(=O)NCF + hydrogen atom, [H] | 3.876
- C-C: [CH2]N(C)C + O=[C]NCF | 3.587
- C-N: methyl radical, [CH3] + C[N]CC(=O)NCF | 3.407
- C-N: C[N]C + [CH2]C(=O)NCF | 3.403

CN(C)CC(=O)NCO:

- N-H: CN(C)CC(=O)[N]CO + hydrogen atom, [H] | 4.836
- O-H: CN(C)CC(=O)NC[O] + hydrogen atom, [H] | 4.655
- C-N: CN(C)CC([NH])=O + [CH2]O | 4.416
- C-N: CN(C)C[C]=O + [NH]CO | 4.300
- C-H: [CH2]N(C)CC(=O)NCO + hydrogen atom, [H] | 4.069
- C-O: [CH2]NC(=O)CN(C)C + hydroxyl radical, [OH] | 4.009
- C-H: CN(C)CC(=O)N[CH]O + hydrogen atom, [H] | 3.998
- C-H: CN(C)[CH]C(=O)NCO + hydrogen atom, [H] | 3.834
- C-C: [CH2]N(C)C + O=[C]NCO | 3.597
- C-N: methyl radical, [CH3] + C[N]CC(=O)NCO | 3.398
- C-N: C[N]C + [CH2]C(=O)NCO | 3.380

CN(C)CC(=O)NCS:

- N-H: CN(C)CC(=O)[N]CS + hydrogen atom, [H] | 4.853
- C-N: CN(C)C[C]=O + [NH]CS | 4.269
- C-N: CN(C)CC([NH])=O + [CH2]S | 4.106
- C-H: [CH2]N(C)CC(=O)NCS + hydrogen atom, [H] | 4.070
- C-H: CN(C)CC(=O)N[CH]S + hydrogen atom, [H] | 3.992
- C-H: CN(C)[CH]C(=O)NCS + hydrogen atom, [H] | 3.910
- S-H: CN(C)CC(=O)NC[S] + hydrogen atom, [H] | 3.831
- C-C: [CH2]N(C)C + O=[C]NCS | 3.609
- C-N: methyl radical, [CH3] + C[N]CC(=O)NCS | 3.411
- C-N: C[N]C + [CH2]C(=O)NCS | 3.399
- C-S: [CH2]NC(=O)CN(C)C + sulfanyl radical, [SH] | 2.992